**Calculated deprotonation enthalpies (gas phase, 298.15 K, from a machine-learned potential, ±0.5 kcal/mol)**

**CC(=O)OC(CS(C)(=O)=O)=NO**

ion formed: atom, deprotonation enthalpy (kcal/mol)
CC(=O)OC(CS(C)(=O)=O)=N[O-]: O, 339.4
CC(=O)OC([CH-]S(C)(=O)=O)=NO: C, 343.4
[CH2-]C(=O)OC(CS(C)(=O)=O)=NO: C, 354.1
[CH2-]S(=O)(=O)CC(=NO)OC(C)=O: C, 359.4

**CC(=O)OC(Cc1ccc(C(F)(F)F)cc1)=NO**

CC(=O)OC(Cc1ccc(C(F)(F)F)cc1)=N[O-]: O, 345.5
[CH2-]C(=O)OC(Cc1ccc(C(F)(F)F)cc1)=NO: C, 352.8

**CC(=O)OCC(=NO)C(N)=O**

CC(=O)OCC(=N[O-])C(N)=O: O, 336.4
CC(=O)OCC(=NO)C([NH-])=O: N, 354.2
[CH2-]C(=O)OCC(=NO)C(N)=O: C, 370.4

**CC(=O)OCC(CCl)=NO**

CC(=O)OCC(CCl)=N[O-]: O, 345.6
[CH2-]C(=O)OCC(CCl)=NO: C, 353.4

**CC(C#N)=NO**

CC(C#N)=N[O-]: O, 340.3

**CC(C)(C)C(CCO)=NO**

CC(C)(C)C(CCO)=N[O-]: O, 349.4
CC(C)(C)C(CC[O-])=NO: O, 368.7